## Conformers, calculated (isolated molecules, atoms numbered as in the SMILES, hydrogens last, ±0.1 kcal/mol)

### C=C/C=C/c1ccc(C#N)cc1

conformer: shape | relative energy (kcal/mol)
- 1: C1-C2-C3-C4 180°; C3-C4-C5-C6 0° | 0.00
- 2: C1-C2-C3-C4 -31°; C3-C4-C5-C6 -13° | 3.15

### C=C/C=C\c1ccc(C#N)cc1

- 1: C1-C2-C3-C4 -176°; C3-C4-C5-C6 -141° | 0.00
- 2: C1-C2-C3-C4 -41°; C3-C4-C5-C6 139° | 3.89

### C=CC/C=C/C=C/C(=C)C

- 1: C1-C2-C3-C4 -117°; C2-C3-C4-C5 -118°; C4-C5-C6-C7 180°; C6-C7-C8-C9 -180° | 0.00
- 2: C1-C2-C3-C4 -10°; C2-C3-C4-C5 117°; C4-C5-C6-C7 180°; C6-C7-C8-C9 180° | 0.15
- 3: C1-C2-C3-C4 -117°; C2-C3-C4-C5 11°; C4-C5-C6-C7 180°; C6-C7-C8-C9 180° | 0.26
- 4: C1-C2-C3-C4 120°; C2-C3-C4-C5 -119°; C4-C5-C6-C7 -179°; C6-C7-C8-C9 -180° | 0.53
- 5: C1-C2-C3-C4 -117°; C2-C3-C4-C5 -121°; C4-C5-C6-C7 179°; C6-C7-C8-C9 -34° | 3.15

### C=CC/C=C\C=C\C(=C)C

- 1: C1-C2-C3-C4 -115°; C2-C3-C4-C5 -112°; C4-C5-C6-C7 -179°; C6-C7-C8-C9 -179° | 0.00
- 2: C1-C2-C3-C4 -11°; C2-C3-C4-C5 109°; C4-C5-C6-C7 178°; C6-C7-C8-C9 179° | 0.01
- 3: C1-C2-C3-C4 -123°; C2-C3-C4-C5 82°; C4-C5-C6-C7 -180°; C6-C7-C8-C9 -180° | 0.44
- 4: C1-C2-C3-C4 9°; C2-C3-C4-C5 -102°; C4-C5-C6-C7 38°; C6-C7-C8-C9 -179° | 2.31
- 5: C1-C2-C3-C4 -117°; C2-C3-C4-C5 -111°; C4-C5-C6-C7 178°; C6-C7-C8-C9 -34° | 3.15

### C=CC/C=C/C=C\C(=O)O

- 1: C1-C2-C3-C4 -116°; C2-C3-C4-C5 -117°; C4-C5-C6-C7 179°; C6-C7-C8-O9 0°; C7-C8-O10-H20 -180° | 0.00
- 2: C1-C2-C3-C4 -11°; C2-C3-C4-C5 118°; C4-C5-C6-C7 -180°; C6-C7-C8-O9 0°; C7-C8-O10-H20 -180° | 0.23
- 3: C1-C2-C3-C4 -118°; C2-C3-C4-C5 7°; C4-C5-C6-C7 179°; C6-C7-C8-O9 -2°; C7-C8-O10-H20 180° | 0.31
- 4: C1-C2-C3-C4 -117°; C2-C3-C4-C5 119°; C4-C5-C6-C7 180°; C6-C7-C8-O9 0°; C7-C8-O10-H20 180° | 0.49
- 5: C1-C2-C3-C4 117°; C2-C3-C4-C5 117°; C4-C5-C6-C7 -180°; C6-C7-C8-O9 180°; C7-C8-O10-H20 -180° | 1.45

### C=CC/C=C\C=C\C(=O)O

- 1: C1-C2-C3-C4 -114°; C2-C3-C4-C5 -114°; C4-C5-C6-C7 -180°; C6-C7-C8-O9 1°; C7-C8-O10-H20 -180° | 0.00
- 2: C1-C2-C3-C4 11°; C2-C3-C4-C5 -111°; C4-C5-C6-C7 -179°; C6-C7-C8-O9 0°; C7-C8-O10-H20 -180° | 0.07
- 3: C1-C2-C3-C4 -121°; C2-C3-C4-C5 119°; C4-C5-C6-C7 179°; C6-C7-C8-O9 0°; C7-C8-O10-H20 -180° | 0.34
- 4: C1-C2-C3-C4 114°; C2-C3-C4-C5 113°; C4-C5-C6-C7 180°; C6-C7-C8-O9 179°; C7-C8-O10-H20 -180° | 0.40
- 5: C1-C2-C3-C4 -10°; C2-C3-C4-C5 111°; C4-C5-C6-C7 178°; C6-C7-C8-O9 179°; C7-C8-O10-H20 -180° | 0.44